## Computed conformers (isolated molecules, atoms numbered as in the SMILES, hydrogens last, ±0.1 kcal/mol)

### C=C(/C=C\OC(F)(F)F)OC(F)(F)F

conformer  shape                                                                                            ΔE (kcal/mol)
1          C1-C2-C3-C4 1°; C3-C4-O5-C6 176°; C4-O5-C6-F7 60°; C1-C2-O10-C11 -2°; C2-O10-C11-F12 62°         0.00
2          C1-C2-C3-C4 -12°; C3-C4-O5-C6 -169°; C4-O5-C6-F7 -180°; C1-C2-O10-C11 91°; C2-O10-C11-F12 56°    0.22
3          C1-C2-C3-C4 -179°; C3-C4-O5-C6 170°; C4-O5-C6-F7 179°; C1-C2-O10-C11 -84°; C2-O10-C11-F12 -169°  0.62
4          C1-C2-C3-C4 -180°; C3-C4-O5-C6 177°; C4-O5-C6-F7 180°; C1-C2-O10-C11 3°; C2-O10-C11-F12 179°     0.63

18
C=C(/C=C\OC(F)(F)F)OC(F)(F)F conformer 1, 0.00 kcal/mol
C 0.999 0.092 -1.091
C 0.154 -0.782 -0.541
C -0.713 -0.588 0.616
C -0.865 0.499 1.371
O -0.154 1.656 1.133
C -0.465 2.706 1.927
F -0.255 2.438 3.214
F 0.297 3.717 1.570
F -1.742 3.062 1.803
O -0.054 -2.087 -0.995
C 0.583 -2.546 -2.089
F 1.908 -2.550 -1.951
F 0.298 -1.842 -3.183
F 0.184 -3.789 -2.280
H 1.081 1.072 -0.658
H 1.602 -0.146 -1.949
H -1.315 -1.439 0.896
H -1.544 0.527 2.208

18
C=C(/C=C\OC(F)(F)F)OC(F)(F)F conformer 2, 0.22 kcal/mol
C -1.594 0.853 0.214
C -0.291 1.110 0.325
C 0.833 0.503 -0.375
C 0.828 -0.592 -1.134
O -0.335 -1.298 -1.365
C -0.178 -2.503 -1.959
F -1.373 -3.033 -2.110
F 0.401 -2.399 -3.154
F 0.571 -3.324 -1.228
O 0.109 2.165 1.170
C 0.371 1.828 2.447
F 1.293 0.866 2.542
F 0.822 2.903 3.064
F -0.710 1.393 3.093
H -2.301 1.415 0.803
H -1.948 0.094 -0.461
H 1.787 0.994 -0.258
H 1.714 -0.973 -1.616

18
C=C(/C=C\OC(F)(F)F)OC(F)(F)F conformer 3, 0.62 kcal/mol
C -1.838 -0.975 -1.905
C -0.909 -0.602 -1.025
C 0.221 0.252 -1.350
C 1.216 0.670 -0.565
O 1.293 0.354 0.773
C 2.458 0.671 1.378
F 2.359 0.332 2.644
F 3.492 0.028 0.836
F 2.727 1.975 1.300
O -0.949 -1.111 0.277
C -1.763 -0.472 1.140
F -1.504 -0.925 2.350
F -3.054 -0.693 0.877
F -1.587 0.849 1.125
H -2.643 -1.633 -1.618
H -1.789 -0.615 -2.921
H 0.267 0.591 -2.374
H 2.004 1.303 -0.942

18
C=C(/C=C\OC(F)(F)F)OC(F)(F)F conformer 4, 0.63 kcal/mol
C 1.474 2.145 -0.402
C 0.704 1.076 -0.182
C -0.051 0.904 1.048
C -0.857 -0.089 1.427
O -1.126 -1.187 0.640
C -1.905 -2.127 1.215
F -2.073 -3.099 0.347
F -3.100 -1.646 1.561
F -1.353 -2.627 2.322
O 0.523 0.019 -1.059
C 1.201 -0.024 -2.224
F 0.854 -1.139 -2.836
F 0.912 1.001 -3.025
F 2.521 -0.033 -2.048
H 1.526 2.897 0.369
H 2.043 2.295 -1.303
H 0.058 1.704 1.764
H -1.351 -0.071 2.386

### C=C(/C=C\OC(F)(F)F)S(C)(=O)=O

conformer  shape                                                                       ΔE (kcal/mol)
1          C1-C2-C3-C4 -25°; C3-C4-O5-C6 -169°; C4-O5-C6-F7 61°; C1-C2-S10-C11 108°    0.00
2          C1-C2-C3-C4 -27°; C3-C4-O5-C6 -166°; C4-O5-C6-F7 61°; C1-C2-S10-C11 109°    0.00
3          C1-C2-C3-C4 166°; C3-C4-O5-C6 151°; C4-O5-C6-F7 -178°; C1-C2-S10-C11 -105°  2.80

### C=C(/C=C/OC(F)(F)F)[S@@](C)=O

conformer  shape                                                                       ΔE (kcal/mol)
1          C1-C2-C3-C4 -167°; C3-C4-O5-C6 176°; C4-O5-C6-F7 -61°; C1-C2-S10-C11 -106°  0.00
2          C1-C2-C3-C4 167°; C3-C4-O5-C6 -179°; C4-O5-C6-F7 -180°; C1-C2-S10-C11 106°  0.13
3          C1-C2-C3-C4 43°; C3-C4-O5-C6 -170°; C4-O5-C6-F7 59°; C1-C2-S10-C11 -113°    0.76
4          C1-C2-C3-C4 -167°; C3-C4-O5-C6 -1°; C4-O5-C6-F7 61°; C1-C2-S10-C11 -106°    1.50
5          C1-C2-C3-C4 44°; C3-C4-O5-C6 0°; C4-O5-C6-F7 180°; C1-C2-S10-C11 -114°      1.93

19
C=C(/C=C/OC(F)(F)F)[S@@](C)=O conformer 1, 0.00 kcal/mol
C 1.213 -1.611 -1.978
C 0.662 -0.708 -1.164
C -0.501 -0.955 -0.325
C -1.194 -0.003 0.297
O -2.292 -0.366 1.055
C -2.893 0.639 1.727
F -2.066 1.221 2.597
F -3.914 0.133 2.383
F -3.335 1.595 0.910
S 1.392 0.939 -1.181
C 2.229 0.781 0.406
O 2.455 0.934 -2.208
H 2.059 -1.335 -2.591
H 0.812 -2.614 -2.044
H -0.826 -1.983 -0.219
H -0.986 1.055 0.241
H 2.946 -0.032 0.318
H 2.737 1.725 0.585
H 1.503 0.585 1.192

19
C=C(/C=C/OC(F)(F)F)[S@@](C)=O conformer 2, 0.13 kcal/mol
C -0.368 0.910 2.752
C -0.186 0.291 1.578
C 0.456 0.920 0.433
C 0.872 0.275 -0.658
O 1.476 1.016 -1.655
C 1.851 0.318 -2.748
F 2.413 1.160 -3.591
F 0.812 -0.261 -3.351
F 2.722 -0.644 -2.457
S -0.822 -1.388 1.506
C -2.254 -1.016 0.481
O 0.076 -2.224 0.671
H -0.823 0.396 3.587
H -0.062 1.938 2.893
H 0.631 1.987 0.499
H 0.793 -0.792 -0.808
H -1.927 -0.572 -0.456
H -2.746 -1.969 0.298
H -2.914 -0.346 1.027

19
C=C(/C=C/OC(F)(F)F)[S@@](C)=O conformer 3, 0.76 kcal/mol
C 1.985 -1.190 0.322
C 1.112 -0.700 -0.559
C -0.347 -0.750 -0.481
C -0.996 -0.504 0.653
O -2.372 -0.620 0.687
C -2.968 -0.147 1.801
F -2.717 1.148 1.991
F -4.266 -0.315 1.669
F -2.560 -0.787 2.897
S 1.784 0.033 -2.056
C 1.272 1.716 -1.680
O 3.258 0.005 -1.943
H 1.648 -1.721 1.201
H 3.044 -1.073 0.141
H -0.914 -0.977 -1.375
H -0.515 -0.229 1.581
H 1.744 2.010 -0.744
H 1.621 2.339 -2.498
H 0.187 1.762 -1.605

19
C=C(/C=C/OC(F)(F)F)[S@@](C)=O conformer 4, 1.50 kcal/mol
C 2.191 -0.975 -0.567
C 0.894 -0.656 -0.566
C 0.144 -0.293 0.632
C -1.188 -0.223 0.664
O -1.988 0.102 1.742
C -1.430 0.373 2.942
F -0.612 1.423 2.896
F -0.734 -0.656 3.421
F -2.410 0.642 3.778
S 0.042 -0.762 -2.150
C -0.057 1.016 -2.416
O 1.019 -1.273 -3.135
H 2.671 -1.265 -1.491
H 2.764 -0.960 0.349
H 0.735 -0.098 1.515
H -1.821 -0.438 -0.182
H 0.961 1.393 -2.475
H -0.603 1.485 -1.600
H -0.577 1.164 -3.358